# Computed tautomers (isolated molecules, 298.15 K, from a machine-learned potential, ±0.4 kcal/mol)

tautomer A	tautomer B	ΔH (A to B) (kcal/mol)	ΔG (A to B) (kcal/mol)
CC(=O)OOCCl	C=C(O)OOCCl	25.4	25.7
CC(=O)OOCO	C=C(O)OOCO	23.3	24.3
CC(=O)OOCP(C)C	C=C(O)OOCP(C)C	23.7	24.3
CC(=O)OOCS(C)=O	C=C(O)OOCS(C)=O	19.0	19.6
CCCC(=O)OOC	CCC=C(O)OOC	22.5	21.7
CCCOOC(C)=O	C=C(O)OOCCC	24.9	25.2
COCCOOC(C)=O	C=C(O)OOCCOC	22.3	23.2
COOC(=O)CB(O)O	COOC(O)=CB(O)O	15.4	15.9